## Proton affinities (computed, gas phase, 298.15 K, machine-learned potential, ±0.02 eV)

### Cc1ccc(C(Br)CO)cc1

ion formed: atom | proton affinity (eV)
Cc1ccc(C(Br)C[OH2+])cc1: O | 8.271

### O=CC(Br)CO

OCC(Br)C=[OH+]: O | 8.315

### OCC(Br)C(F)F

[OH2+]CC(Br)C(F)F: O | 7.949

### OCC(Br)C1CC1

[OH2+]CC(Br)C1CC1: O | 8.151

### OCC(Br)C1CCC1

[OH2+]CC(Br)C1CCC1: O | 8.170

### C=C(C)C(CO)CO

C=C(C)C(CO)C[OH2+]: O | 8.948

### CC(C)C(CO)CO

CC(C)C(CO)C[OH2+]: O | 8.975

### CP(C)C(CO)CO

C[PH+](C)C(CO)CO: P | 10.171
CP(C)C(CO)C[OH2+]: O | 9.005

### CS(=O)C(CO)CO

CS(=[OH+])C(CO)CO: O | 9.541

### N#CCC(CO)CO

N#CCC(CO)C[OH2+]: O | 8.690
[NH+]#CCC(CO)CO: N | 8.593

### NC(=O)C(CO)CO

NC(=[OH+])C(CO)CO: O | 9.525

### NC(CO)CO

[NH3+]C(CO)CO: N | 9.795